Bond lengths and angles (computed, isolated molecules, atoms numbered as in the SMILES, hydrogens last):

CC(=O)Oc1cocc1Br

bond: length (Å)
C1-C2: 1.496
C2=O3: 1.198
C2-O4: 1.361
O4-C5: 1.367
C5:C6: 1.360
C6:O7: 1.364
O7:C8: 1.353
C8:C9: 1.353
C9-Br10: 1.859
C9:C5: 1.429
C1-H11: 1.083
C1-H12: 1.088
C1-H13: 1.088
C6-H14: 1.069
C8-H15: 1.073

angle: value (degrees)
C1-C2-O3: 126.7
C1-C2-O4: 109.9
O3-C2-O4: 123.4
C2-O4-C5: 119.3
O4-C5-C6: 133.0
O4-C5-C9: 120.4
C6-C5-C9: 106.7
C5-C6-O7: 109.1
C6-O7-C8: 108.0
O7-C8-C9: 110.0
C8-C9-Br10: 127.5
C8-C9-C5: 106.3
Br10-C9-C5: 126.2

C=C[C@]1([C@@H](S)OCC)CCC[C@](N)(CO)[C@H]1CCO

bond: length (Å)
C1=C2: 1.333
C2-C3: 1.514
C3-C4: 1.552
C4-S5: 1.841
C4-O6: 1.401
O6-C7: 1.417
C7-C8: 1.509
C3-C9: 1.533
C9-C10: 1.525
C10-C11: 1.522
C11-C12: 1.527
C12-N13: 1.473
C12-C14: 1.542
C14-O15: 1.409
C12-C16: 1.560
C16-C17: 1.546
C17-C18: 1.515
C18-O19: 1.428
C16-C3: 1.567
C1-H20: 1.081
C1-H21: 1.081
C2-H22: 1.084
C4-H23: 1.093
S5-H24: 1.338
C7-H25: 1.098
C7-H26: 1.092
C8-H27: 1.088
C8-H28: 1.089
C8-H29: 1.089
C9-H30: 1.096
C9-H31: 1.089
C10-H32: 1.091
C10-H33: 1.091
C11-H34: 1.090
C11-H35: 1.096
N13-H36: 1.010
N13-H37: 1.014
C14-H38: 1.084
C14-H39: 1.098
O15-H40: 0.968
C16-H41: 1.093
C17-H42: 1.089
C17-H43: 1.089
C18-H44: 1.094
C18-H45: 1.091
O19-H46: 0.958

angle: value (degrees)
C1-C2-C3: 126.2
C2-C3-C4: 104.6
C2-C3-C9: 113.3
C2-C3-C16: 110.8
C4-C3-C9: 109.6
C4-C3-C16: 109.5
C9-C3-C16: 108.9
C3-C4-S5: 110.9
C3-C4-O6: 107.7
S5-C4-O6: 112.2
C4-O6-C7: 114.2
O6-C7-C8: 107.9
C3-C9-C10: 112.6
C9-C10-C11: 111.6

ON[C@H]1C[C@@H]2CCCC[C@H]2CN1

bond: length (Å)
O1-N2: 1.437
N2-C3: 1.465
C3-C4: 1.525
C4-C5: 1.523
C5-C6: 1.524
C6-C7: 1.525
C7-C8: 1.525
C8-C9: 1.525
C9-C10: 1.524
C10-C11: 1.524
C11-N12: 1.464
N12-C3: 1.455
C10-C5: 1.529
O1-H13: 0.959
N2-H14: 1.015
C3-H15: 1.095
C4-H16: 1.092
C4-H17: 1.095
C5-H18: 1.097
C6-H19: 1.096
C6-H20: 1.093
C7-H21: 1.091
C7-H22: 1.094
C8-H23: 1.091
C8-H24: 1.094
C9-H25: 1.095
C9-H26: 1.093
C10-H27: 1.100
C11-H28: 1.092
C11-H29: 1.091
N12-H30: 1.010

angle: value (degrees)
O1-N2-C3: 107.3
N2-C3-C4: 110.5
N2-C3-N12: 105.2
C4-C3-N12: 114.6
C3-C4-C5: 112.4
C4-C5-C6: 112.1
C4-C5-C10: 109.7
C6-C5-C10: 111.0
C5-C6-C7: 111.4
C6-C7-C8: 111.0
C7-C8-C9: 111.1
C8-C9-C10: 111.6
C9-C10-C11: 111.7
C9-C10-C5: 111.1

CNc1cncc2nc(OC[C@H]3CN[C@@H](Cl)SC3)ccc12

bond: length (Å)
C1-N2: 1.449
N2-C3: 1.389
C3:C4: 1.383
C4:N5: 1.354
N5:C6: 1.312
C6:C7: 1.414
C7:N8: 1.368
N8:C9: 1.300
C9-O10: 1.346
O10-C11: 1.431
C11-C12: 1.514
C12-C13: 1.529
C13-N14: 1.460
N14-C15: 1.430
C15-Cl16: 1.802
C15-S17: 1.814
S17-C18: 1.805
C9:C19: 1.423
C19:C20: 1.361
C20:C21: 1.421
C21:C3: 1.423
C21:C7: 1.406
C18-C12: 1.524
C1-H22: 1.089
C1-H23: 1.086
C1-H24: 1.094
N2-H25: 1.006
C4-H26: 1.080
C6-H27: 1.082
C11-H28: 1.091
C11-H29: 1.092
C12-H30: 1.094
C13-H31: 1.088
C13-H32: 1.093
N14-H33: 1.012
C15-H34: 1.085
C18-H35: 1.092
C18-H36: 1.090
C19-H37: 1.079
C20-H38: 1.081

angle: value (degrees)
C1-N2-C3: 118.9
N2-C3-C4: 122.7
N2-C3-C21: 119.6
C4-C3-C21: 117.6
C3-C4-N5: 124.0
C4-N5-C6: 118.6
N5-C6-C7: 122.9
C6-C7-N8: 118.3
C6-C7-C21: 118.6
N8-C7-C21: 123.1
C7-N8-C9: 117.3
N8-C9-O10: 120.3
N8-C9-C19: 124.6
O10-C9-C19: 115.1

CCONc1ccc(C)cc1C(=O)O

bond: length (Å)
C1-C2: 1.512
C2-O3: 1.429
O3-N4: 1.410
N4-C5: 1.388
C5:C6: 1.402
C6:C7: 1.381
C7:C8: 1.400
C8-C9: 1.502
C8:C10: 1.383
C10:C11: 1.403
C11-C12: 1.469
C12=O13: 1.215
C12-O14: 1.349
C11:C5: 1.410
C1-H15: 1.088
C1-H16: 1.089
C1-H17: 1.090
C2-H18: 1.092
C2-H19: 1.089
N4-H20: 1.013
C6-H21: 1.077
C7-H22: 1.083
C9-H23: 1.090
C9-H24: 1.088
C9-H25: 1.090
C10-H26: 1.080
O14-H27: 0.965

angle: value (degrees)
C1-C2-O3: 112.8
C2-O3-N4: 108.7
O3-N4-C5: 113.4
N4-C5-C6: 120.5
N4-C5-C11: 121.2
C6-C5-C11: 118.2
C5-C6-C7: 120.6
C6-C7-C8: 122.0
C7-C8-C9: 120.8
C7-C8-C10: 117.4
C9-C8-C10: 121.8
C8-C10-C11: 122.1
C10-C11-C12: 119.7
C10-C11-C5: 119.7

CC(=N)c1ccc(N)cc1

bond: length (Å)
C1-C2: 1.506
C2=N3: 1.280
C2-C4: 1.481
C4:C5: 1.400
C5:C6: 1.381
C6:C7: 1.400
C7-N8: 1.392
C7:C9: 1.394
C9:C10: 1.389
C10:C4: 1.395
C1-H11: 1.090
C1-H12: 1.087
C1-H13: 1.090
N3-H14: 1.017
C5-H15: 1.080
C6-H16: 1.083
N8-H17: 1.006
N8-H18: 1.006
C9-H19: 1.082
C10-H20: 1.081

angle: value (degrees)
C1-C2-N3: 123.5
C1-C2-C4: 117.9
N3-C2-C4: 118.6
C2-C4-C5: 120.0
C2-C4-C10: 122.0
C5-C4-C10: 118.0
C4-C5-C6: 121.1
C5-C6-C7: 120.6
C6-C7-N8: 120.4
C6-C7-C9: 118.7
N8-C7-C9: 120.8
C7-C9-C10: 120.4
C9-C10-C4: 121.3